## Computed deprotonation enthalpies (isolated molecules, 298.15 K, ±0.6 kcal/mol)

### CC(=O)Cc1ccn[nH]1

ion formed,atom,deprotonation enthalpy (kcal/mol)
CC(=O)[CH-]c1ccn[nH]1,C,340.7
CC(=O)Cc1ccn[n-]1,N,346.5
[CH2-]C(=O)Cc1ccn[nH]1,C,351.8

### COc1c[nH]c2cc(C(=O)O)ccc12

ion formed,atom,deprotonation enthalpy (kcal/mol)
COc1c[n-]c2cc(C(=O)O)ccc12,N,341.4
COc1c[nH]c2cc(C(=O)[O-])ccc12,O,342.5

### C#CCCCCCC(F)(F)F

ion formed,atom,deprotonation enthalpy (kcal/mol)
[C-]#CCCCCCC(F)(F)F,C,375.4

### CN(CB(O)O)C(=O)Cc1ccc(Cl)cc1

ion formed,atom,deprotonation enthalpy (kcal/mol)
CN(CB(O)O)C(=O)[CH-]c1ccc(Cl)cc1,C,344.3
CN(CB([O-])O)C(=O)Cc1ccc(Cl)cc1,O,345.1